Reaction enthalpies from bond strengths (calculated, isolated molecules, 298.15 K, bond dissociation enthalpies in kJ/mol, machine-learned potential, ±2 kJ/mol):

CCc1csc(C=O)n1 + methane, C → CC(C)c1csc(C=O)n1 + hydrogen, [H][H]: ΔH 46.0 kJ/mol
  broken: C-H in CCc1csc(C=O)n1 370.8, C-H in methane, C 438.0
  formed: C-C in CC(C)c1csc(C=O)n1 327.4, H-H in hydrogen, [H][H] 435.4

CC(C)C1CC(Br)C(=O)O1 + hydrogen chloride, Cl → CC(C)C1(Cl)CC(Br)C(=O)O1 + hydrogen, [H][H]: ΔH 54.6 kJ/mol
  broken: C-H in CC(C)C1CC(Br)C(=O)O1 407.5, Cl-H in hydrogen chloride, Cl 431.1
  formed: C-Cl in CC(C)C1(Cl)CC(Br)C(=O)O1 348.6, H-H in hydrogen, [H][H] 435.4